**Calculated electron affinities of radicals (isolated molecules, 298.15 K, from a machine-learned potential, ±0.5 kcal/mol)**

radical: anion; electron affinity (kcal/mol)
CC1OC1C[NH]: CC1OC1C[NH-]; 22.6
C[C](CCO)S(C)(=O)=O: C[C-](CCO)S(C)(=O)=O; 45.9
C=C[CH]C(=O)OCF: C=C[CH-]C(=O)OCF; 47.7
CNS(=O)(=O)[CH]OC(C)=O: CNS(=O)(=O)[CH-]OC(C)=O; 49.7
[CH2]C(=O)Nc1ccc(Cl)s1: [CH2-]C(=O)Nc1ccc(Cl)s1; 51.4
[CH2]S(=O)(=O)C(C)CCO: [CH2-]S(=O)(=O)C(C)CCO; 58.6
CC(CC[O])S(C)(=O)=O: CC(CC[O-])S(C)(=O)=O; 61.1
[CH2]C(=O)OCS(=O)(=O)NC: [CH2-]C(=O)OCS(=O)(=O)NC; 61.3
CC(=O)[N]c1ccc(Cl)s1: CC(=O)[N-]c1ccc(Cl)s1; 62.1
[C]#CC1C=CCCC1C(=C)C: [C-]#CC1C=CCCC1C(=C)C; 71.0
C[N]S(=O)(=O)COC(C)=O: C[N-]S(=O)(=O)COC(C)=O; 73.9